**Computed bond strengths (isolated molecules, 298.15 K, from a machine-learned potential, ±1.9 kJ/mol)**

CSC1CCC(C)C1

bond: radicals formed | bond dissociation enthalpy (kJ/mol)
- C-S: C[S] + CC1C[CH]CC1 | 292
- C-S: methyl radical, [CH3] + CC1CCC([S])C1 | 308
- C-C: CSC1C[CH]CC1 + methyl radical, [CH3] | 362
- C-H: CS[C]1CCC(C)C1 + hydrogen atom, [H] | 377
- C-H: [CH2]SC1CCC(C)C1 + hydrogen atom, [H] | 391
- C-H: CSC1CC[C](C)C1 + hydrogen atom, [H] | 397
- C-H: CSC1[CH]CC(C)C1 + hydrogen atom, [H] | 399
- C-H: CSC1[CH]C(C)CC1 + hydrogen atom, [H] | 403
- C-H: CSC1C[CH]C(C)C1 + hydrogen atom, [H] | 405
- C-H: [CH2]C1CCC(SC)C1 + hydrogen atom, [H] | 423

C=CCNCOC

- C-N: allyl radical, [CH2]C=C + COC[NH] | 292
- C-H: C=C[CH]NCOC + hydrogen atom, [H] | 326
- C-O: [CH2]NCC=C + methoxy radical, C[O] | 347
- C-O: C=CCNC[O] + methyl radical, [CH3] | 348
- C-N: C=CC[NH] + [CH2]OC | 354
- C-C: vinyl radical, [CH]=C + [CH2]NCOC | 395
- C-H: C=CCN[CH]OC + hydrogen atom, [H] | 395
- C-H: [CH2]OCNCC=C + hydrogen atom, [H] | 401
- N-H: C=CC[N]COC + hydrogen atom, [H] | 406
- C-H: C=[C]CNCOC + hydrogen atom, [H] | 457
- C-H: [CH]=CCNCOC + hydrogen atom, [H] | 467